Bond strengths of C=CC[Si](C)(C)C1CCC(NC)C1, computed (isolated molecules, 298.15 K, from a machine-learned potential, ±0.6 kcal/mol)

bond: radicals formed; bond dissociation enthalpy (kcal/mol)
C-C: [CH]=C + [CH2][Si](C)(C)C1CCC(NC)C1; 99.8
C-Si: [CH2]C=C + CNC1CCC([Si](C)C)C1; 77.8
C-Si: C=CC[Si](C)C1CCC(NC)C1 + [CH3]; 92.4
C-Si: C=CC[Si](C)C + CNC1C[CH]CC1; 86.1
C-N: C=CC[Si](C)(C)C1C[CH]CC1 + C[NH]; 81.3
C-N: C=CC[Si](C)(C)C1CCC([NH])C1 + [CH3]; 82.0
C-H: [CH]=CC[Si](C)(C)C1CCC(NC)C1 + [H]; 110.9
C-H: C=[C]C[Si](C)(C)C1CCC(NC)C1 + [H]; 107.6
C-H: C=C[CH][Si](C)(C)C1CCC(NC)C1 + [H]; 86.5
C-H: [CH2][Si](C)(CC=C)C1CCC(NC)C1 + [H]; 101.2
C-H: C=CC[Si](C)(C)[C]1CCC(NC)C1 + [H]; 91.4
C-H: C=CC[Si](C)(C)C1[CH]CC(NC)C1 + [H]; 95.7
C-H: C=CC[Si](C)(C)C1C[CH]C(NC)C1 + [H]; 98.0
C-H: C=CC[Si](C)(C)C1CC[C](NC)C1 + [H]; 91.2
N-H: C=CC[Si](C)(C)C1CCC([N]C)C1 + [H]; 94.1
C-H: [CH2]NC1CCC([Si](C)(C)CC=C)C1 + [H]; 92.8
C-H: C=CC[Si](C)(C)C1[CH]C(NC)CC1 + [H]; 95.5